Calculated geometry and vibrations (isolated molecules, Å, at the energy minimum):

CP(C)[C@H](C=O)C[Si](C)(C)C, C8H19OPSi

Harmonic vibrations (cm^-1): 25, 48, 64, 94, 109, 146, 154, 162, 171, 174, 190, 196, 205, 214, 225, 250, 270, 275, 300, 325, 354, 599, 626, 651, 675, 690, 694, 702, 711, 727, 740, 783, 824, 832, 862, 872, 875, 888, 904, 938, 965, 1003, 1104, 1154, 1188, 1246, 1289, 1290, 1297, 1320, 1334, 1356, 1420, 1443, 1456, 1459, 1461, 1466, 1467, 1471, 1472, 1477, 1482, 1484, 1752, 2928, 3016, 3025, 3026, 3028, 3029, 3031, 3033, 3081, 3103, 3106, 3110, 3111, 3112, 3118, 3119, 3120, 3122, 3134
Zero-point energy: 158.3 kcal/mol
Entropy at 298.15 K (vibrations below 60 cm^-1 counted as 60): 546.6 J/(mol K)
Rotational constants (GHz): 1.348, 0.444, 0.421

30
C8H19OPSi
C -2.72 -0.70 -2.59
P -1.65 0.65 -1.93
C -2.84 1.44 -0.79
C -0.54 -0.26 -0.71
C -1.37 -1.22 0.08
O -1.86 -0.98 1.16
C 0.19 0.77 0.16
Si 1.77 0.11 0.95
C 1.41 -1.45 1.92
C 3.01 -0.26 -0.39
C 2.45 1.43 2.09
H -3.33 -1.17 -1.83
H -3.37 -0.26 -3.34
H -2.10 -1.45 -3.08
H -2.37 2.27 -0.28
H -3.25 0.75 -0.06
H -3.66 1.84 -1.40
H 0.14 -0.83 -1.34
H -1.56 -2.19 -0.41
H 0.46 1.64 -0.44
H -0.48 1.11 0.94
H 2.31 -1.79 2.43
H 1.08 -2.26 1.27
H 0.64 -1.28 2.66
H 3.25 0.63 -0.98
H 2.65 -1.03 -1.08
H 3.95 -0.63 0.04
H 2.65 2.35 1.54
H 3.38 1.11 2.55
H 1.75 1.66 2.89

NC(=O)[C@H]1CCCc2cncc(O[C@H]3CCNC3)c21, C14H19N3O2

Harmonic vibrations (cm^-1): 42, 48, 63, 73, 85, 93, 115, 152, 184, 222, 226, 262, 299, 313, 329, 339, 376, 409, 449, 474, 484, 518, 557, 582, 600, 619, 645, 690, 723, 748, 766, 789, 798, 835, 840, 871, 875, 879, 896, 899, 925, 943, 945, 956, 977, 1000, 1009, 1054, 1078, 1092, 1101, 1108, 1119, 1136, 1170, 1174, 1201, 1218, 1220, 1238, 1256, 1266, 1278, 1289, 1315, 1320, 1323, 1326, 1338, 1345, 1365, 1377, 1378, 1382, 1385, 1395, 1459, 1483, 1483, 1490, 1499, 1499, 1506, 1514, 1516, 1619, 1622, 1629, 1754, 3023, 3036, 3037, 3043, 3048, 3062, 3074, 3080, 3090, 3093, 3097, 3103, 3121, 3129, 3157, 3192, 3503, 3592, 3728
Zero-point energy: 203.6 kcal/mol
Entropy at 298.15 K (vibrations below 60 cm^-1 counted as 60): 547.8 J/(mol K)
Rotational constants (GHz): 0.621, 0.335, 0.250

38
C14H19N3O2
N -0.17 -1.37 1.56
C -1.20 -0.52 1.31
O -2.35 -0.89 1.28
C -0.82 0.96 1.16
C -0.85 1.67 2.52
C 0.46 1.52 3.27
C 1.60 2.16 2.47
C 1.63 1.65 1.05
C 2.81 1.69 0.30
N 2.92 1.25 -0.95
C 1.82 0.75 -1.53
C 0.60 0.68 -0.88
O -0.55 0.19 -1.40
C -0.50 -0.61 -2.59
C 0.15 -1.96 -2.31
C -1.03 -2.88 -1.91
N -2.25 -2.07 -1.94
C -1.95 -0.99 -2.86
C 0.50 1.13 0.45
H 0.78 -1.09 1.42
H -0.39 -2.35 1.63
H -1.62 1.36 0.53
H -1.69 1.29 3.10
H -1.04 2.73 2.34
H 0.39 2.00 4.25
H 0.67 0.47 3.45
H 1.46 3.24 2.46
H 2.56 1.97 2.95
H 3.72 2.08 0.75
H 1.94 0.39 -2.55
H -0.04 -0.04 -3.40
H 0.66 -2.33 -3.20
H 0.90 -1.87 -1.52
H -0.90 -3.33 -0.93
H -1.13 -3.69 -2.63
H -2.41 -1.68 -1.02
H -2.63 -0.15 -2.73
H -2.04 -1.35 -3.89

NC(=O)[C@H]1CCCc2cncc(O[C@@H]3CCNC3)c21, C14H19N3O2

Harmonic vibrations (cm^-1): 39, 55, 66, 76, 93, 116, 125, 168, 218, 220, 259, 281, 309, 320, 346, 375, 421, 434, 474, 485, 488, 536, 576, 582, 603, 620, 628, 678, 703, 728, 749, 751, 826, 834, 849, 874, 886, 887, 896, 906, 938, 944, 948, 962, 990, 1021, 1032, 1068, 1076, 1095, 1108, 1113, 1118, 1145, 1169, 1182, 1210, 1216, 1222, 1240, 1255, 1266, 1273, 1287, 1292, 1307, 1311, 1318, 1339, 1347, 1374, 1377, 1383, 1388, 1398, 1406, 1445, 1460, 1476, 1486, 1490, 1506, 1512, 1512, 1532, 1608, 1615, 1629, 1745, 2962, 2984, 3019, 3032, 3051, 3059, 3073, 3080, 3088, 3105, 3112, 3112, 3118, 3139, 3156, 3194, 3547, 3560, 3704
Zero-point energy: 204.0 kcal/mol
Entropy at 298.15 K (vibrations below 60 cm^-1 counted as 60): 538.1 J/(mol K)
Rotational constants (GHz): 0.617, 0.301, 0.229

38
C14H19N3O2
N -0.70 1.99 0.49
C -0.42 1.50 1.71
O -0.81 2.05 2.73
C 0.44 0.22 1.76
C 0.64 -0.21 3.21
C -0.64 -0.82 3.78
C -1.01 -2.08 3.02
C -0.85 -1.96 1.53
C -1.37 -2.96 0.70
N -1.22 -3.00 -0.61
C -0.51 -2.02 -1.18
C 0.05 -0.98 -0.45
O 0.82 0.01 -0.99
C 0.94 0.09 -2.41
C 1.97 1.19 -2.71
C 1.14 2.38 -3.21
N -0.22 2.05 -2.76
C -0.35 0.62 -3.02
C -0.14 -0.91 0.94
H -1.19 2.87 0.46
H -0.26 1.66 -0.36
H 1.40 0.49 1.32
H 1.45 -0.95 3.25
H 0.95 0.65 3.80
H -1.43 -0.08 3.70
H -0.51 -1.04 4.84
H -2.03 -2.39 3.25
H -0.36 -2.91 3.35
H -1.93 -3.77 1.15
H -0.39 -2.08 -2.25
H 1.24 -0.88 -2.81
H 2.69 0.87 -3.45
H 2.50 1.42 -1.79
H 1.46 3.33 -2.79
H 1.20 2.45 -4.30
H -0.92 2.60 -3.23
H -1.24 0.21 -2.56
H -0.36 0.39 -4.10

C#C/C(=C/[C@H]1CCCOCOC1)n1ccc(Cl)c1OCCCO, C17H22ClNO4

Harmonic vibrations (cm^-1): 16, 22, 35, 38, 55, 59, 76, 90, 99, 107, 124, 136, 145, 180, 204, 236, 251, 256, 269, 286, 289, 331, 363, 367, 371, 415, 421, 443, 454, 493, 496, 505, 526, 563, 608, 624, 640, 653, 658, 672, 691, 712, 736, 766, 769, 837, 839, 845, 882, 897, 913, 929, 937, 945, 965, 973, 992, 1020, 1046, 1056, 1073, 1076, 1094, 1109, 1114, 1140, 1148, 1163, 1167, 1202, 1206, 1225, 1233, 1241, 1255, 1259, 1283, 1300, 1302, 1305, 1344, 1346, 1360, 1372, 1377, 1379, 1396, 1398, 1407, 1415, 1422, 1425, 1445, 1461, 1470, 1477, 1489, 1494, 1504, 1514, 1515, 1522, 1525, 1527, 1627, 1682, 2160, 2988, 3008, 3024, 3028, 3029, 3040, 3045, 3045, 3051, 3082, 3087, 3087, 3090, 3098, 3101, 3109, 3110, 3181, 3261, 3278, 3459, 3780
Zero-point energy: 233.4 kcal/mol
Entropy at 298.15 K (vibrations below 60 cm^-1 counted as 60): 670.6 J/(mol K)
Rotational constants (GHz): 0.323, 0.160, 0.141

45
C17H22ClNO4
C 0.14 -3.70 1.64
C -0.08 -2.64 1.12
C -0.36 -1.40 0.47
C 0.09 -0.22 0.91
C -0.19 1.12 0.29
C -1.63 1.58 0.61
C -1.94 1.74 2.10
C -1.84 3.18 2.60
O -0.73 3.91 2.08
C 0.51 3.51 2.57
O 0.91 2.25 2.12
C 0.89 2.11 0.70
N -1.15 -1.49 -0.72
C -2.50 -1.75 -0.78
C -2.88 -1.79 -2.09
C -1.72 -1.56 -2.87
Cl -1.60 -1.52 -4.57
C -0.67 -1.38 -2.00
O 0.64 -1.14 -2.24
C 1.42 -2.36 -2.35
C 2.88 -1.99 -2.40
C 3.34 -1.22 -1.17
O 2.89 0.12 -1.18
H 0.34 -4.63 2.12
H 0.70 -0.24 1.81
H -0.13 1.01 -0.80
H -1.80 2.53 0.10
H -2.31 0.85 0.17
H -2.97 1.42 2.30
H -1.30 1.08 2.69
H -2.71 3.74 2.27
H -1.81 3.20 3.70
H 0.51 3.45 3.66
H 1.21 4.28 2.22
H 1.87 1.74 0.39
H 0.71 3.07 0.23
H -3.07 -1.88 0.13
H -3.88 -1.96 -2.47
H 1.10 -2.89 -3.25
H 1.21 -2.98 -1.48
H 3.09 -1.40 -3.29
H 3.45 -2.92 -2.48
H 2.99 -1.74 -0.27
H 4.42 -1.18 -1.14
H 1.97 0.10 -1.45